Reaction thermochemistry, computed (gas phase, 298.15 K, machine-learned potential, ±0.6 kcal/mol)

reaction: type; ΔH (kcal/mol); Gibbs energy of reaction (kcal/mol)
C#CCC#CCOC + ClCl (chlorine) = C#CCC#CCOCCl + Cl (hydrogen chloride): chlorination of a saturated carbon; -32.4; -31.5
C#CCC#CCSC + OO (hydrogen peroxide) = C#CCC#CCS(C)=O + O (water): oxidation of the sulfur atom with hydrogen peroxide; -53.2; -51.5
C#CCC#CCc1ccccc1 + O[N+](=O)[O-] (nitric acid) = C#CCC#CCc1cccc([N+](=O)[O-])c1 + O (water): nitration of the aromatic ring with nitric acid; -30.6; -28.7